Calculated enthalpies of homolysis of O=C(O)C1CCCOC1 (isolated molecules, 298.15 K, machine-learned potential, ±0.5 kcal/mol)

bond: radicals formed, enthalpy of homolysis (kcal/mol)
O-H: [O]C(=O)C1CCCOC1 + [H] (hydrogen atom), 109.5
C-O: O=[C]C1CCCOC1 + [OH] (hydroxyl radical), 109.3
C-H: O=C(O)C1C[CH]COC1 + [H] (hydrogen atom), 100.4
C-H: O=C(O)C1[CH]CCOC1 + [H] (hydrogen atom), 99.6
C-H: O=C(O)C1CC[CH]OC1 + [H] (hydrogen atom), 96.4
C-H: O=C(O)C1[CH]OCCC1 + [H] (hydrogen atom), 96.3
C-C: O=[C]O + [CH]1CCCOC1, 92.5
C-H: O=C(O)[C]1CCCOC1 + [H] (hydrogen atom), 92.4